## Reaction energies, computed (gas phase, 298.15 K, machine-learned potential, ±0.03 eV)

reaction: heat of reaction (eV) | ΔG (eV) | log10 K
O=C(O)C(NC1CO1)B(O)O ⇌ OB(O)CNC1CO1 + carbon dioxide, O=C=O: -0.178 | -0.662 | 11.2
O=C(O)C(NC1CO1)B(O)O + methane, C ⇌ acetic acid, CC(=O)O + OB(O)CNC1CO1: 0.216 | 0.079 | -1.3
O=C(O)C(NC1CO1)B(O)O + methanol, CO ⇌ COC(=O)C(NC1CO1)B(O)O + water, O: -0.121 | -0.060 | 1.0
O=C(O)C(NC1CO1)B(O)O + chlorine, ClCl ⇌ O=C(O)C(Cl)(NC1CO1)B(O)O + hydrogen chloride, Cl: -1.096 | -1.074 | 18.1
[N-]=[N+]=CCc1ccc(F)cc1 + nitric acid, O[N+](=O)[O-] ⇌ [N-]=[N+]=CCc1ccc(F)cc1[N+](=O)[O-] + water, O: -1.176 | -1.095 | 18.5
[N-]=[N+]=CCc1ccc(F)cc1 + chlorine, ClCl ⇌ [N-]=[N+]=CCc1ccc(F)cc1Cl + hydrogen chloride, Cl: -1.274 | -1.238 | 20.9
[N-]=[N+]=CCc1ccc(F)cc1 + methane, C ⇌ diazomethane, C=[N+]=[N-] + CCc1ccc(F)cc1: 0.093 | 0.026 | -0.4
[N-]=[N+]=CCc1ccc(F)cc1 + chlorine, ClCl ⇌ [N-]=[N+]=CCc1ccc(F)c(Cl)c1 + hydrogen chloride, Cl: -1.158 | -1.130 | 19.1
CC(C)C1C=CC=CC=C1 + hydrogen bromide, Br ⇌ CC(C)C1C=CC=CCC1Br: -0.377 | 0.080 | -1.4
CC(C)C1C=CC=CC=C1 + hydrogen, [H][H] ⇌ CC(C)C1C=CC=CCC1: -0.886 | -0.507 | 8.6
CC(C)C1C=CC=CC=C1 + water, O ⇌ CC(C)C1C=CCC(O)C=C1: 0.085 | 0.572 | -9.7
CC(C)C1C=CC=CC=C1 + bromine, BrBr ⇌ CC(C)C1C=CC(Br)C(Br)C=C1: -0.685 | -0.199 | 3.4
COC(=O)c1nnc[nH]1 + water, O ⇌ methanol, CO + O=C(O)c1nnc[nH]1: 0.159 | 0.119 | -2.0
COC(=O)c1nnc[nH]1 + methane, C ⇌ methyl formate, COC=O + Cc1nnc[nH]1: 0.221 | 0.118 | -2.0
COC(=O)c1nnc[nH]1 + chlorine, ClCl ⇌ O=C(OCCl)c1nnc[nH]1 + hydrogen chloride, Cl: -1.178 | -1.150 | 19.4
COC(=O)c1nnc[nH]1 + nitric acid, O[N+](=O)[O-] ⇌ COC(=O)c1nnc([N+](=O)[O-])[nH]1 + water, O: -0.898 | -0.845 | 14.3
CB(C)CC=O + hydroxylamine, NO ⇌ CB(C)CC=NO + water, O: -0.573 | -0.496 | 8.4
CB(C)CC=O + chlorine, ClCl ⇌ CB(CCl)CC=O + hydrogen chloride, Cl: -1.135 | -1.094 | 18.5
CB(C)CC=O + hydrogen peroxide, OO ⇌ CB(C)CC(=O)O + water, O: -3.886 | -3.814 | 64.5
CB(C)CC=O + hydrogen cyanide, C#N ⇌ CB(C)CC(O)C#N: -0.531 | -0.044 | 0.7
C[Si](C)(C)C1C=CC=C1 + hydrogen bromide, Br ⇌ C[Si](C)(C)C1C=CCC1Br: -0.373 | 0.110 | -1.9
C[Si](C)(C)C1C=CC=C1 + bromine, BrBr ⇌ C[Si](C)(C)C1C=CC(Br)C1Br: -0.905 | -0.394 | 6.7
C[Si](C)(C)C1C=CC=C1 + hydrogen chloride, Cl ⇌ C[Si](C)(C)C1C=CC(Cl)C1: -0.266 | 0.208 | -3.5
C[Si](C)(C)C1C=CC=C1 + hydrogen, [H][H] ⇌ C[Si](C)(C)C1C=CCC1: -0.818 | -0.426 | 7.2
C#CC1CCCCC1C + hydrogen, [H][H] ⇌ C=CC1CCCCC1C: -1.721 | -1.342 | 22.7
C#CC1CCCCC1C + methane, C ⇌ acetylene, C#C + CC1CCCCC1C: 0.338 | 0.360 | -6.1
C#CC1CCCCC1C + chlorine, ClCl ⇌ C#CC1CCCC(Cl)C1C + hydrogen chloride, Cl: -1.366 | -1.333 | 22.5
C#CC1CCCCC1C + chlorine, ClCl ⇌ C#CC1CCCCC1(C)Cl + hydrogen chloride, Cl: -1.417 | -1.366 | 23.1
ClCCCCc1ccc(Cl)cc1 + chlorine, ClCl ⇌ ClCCC(Cl)Cc1ccc(Cl)cc1 + hydrogen chloride, Cl: -1.364 | -1.329 | 22.5
ClCCCCc1ccc(Cl)cc1 + water, O ⇌ OCCCCc1ccc(Cl)cc1 + hydrogen chloride, Cl: 0.302 | 0.321 | -5.4
ClCCCCc1ccc(Cl)cc1 + methane, C ⇌ CCCCl + CCc1ccc(Cl)cc1: 0.131 | 0.007 | -0.1
ClCCCCc1ccc(Cl)cc1 + methane, C ⇌ CCCCc1ccc(Cl)cc1 + chloromethane, CCl: 0.211 | 0.123 | -2.1